## Conformers of C=C[C@@H]([SiH3])N/C=C/Br (computed, gas phase, atoms numbered as in the SMILES, hydrogens last, from a machine-learned potential, ±0.1 kcal/mol)

| conformer | shape | energy above the lowest (kcal/mol) |
| --- | --- | --- |
| 1 | C1-C2-C3-Si4 -112°; C2-C3-N5-C6 70°; C3-N5-C6-C7 8° | 0.00 |
| 2 | C1-C2-C3-Si4 -114°; C2-C3-N5-C6 69°; C3-N5-C6-C7 -150° | 0.89 |
| 3 | C1-C2-C3-Si4 -121°; C2-C3-N5-C6 161°; C3-N5-C6-C7 -13° | 1.37 |